**Vibrations of O=S(=O)(Nc1ncncn1)[C@H]1Cc2cnnnc2N1, C8H8N8O2S, calculated (gas phase, harmonic)**

Vibrational wavenumbers, cm⁻¹: 20, 28, 71, 84, 125, 135, 180, 220, 229, 254, 289, 310, 343, 362, 372, 373, 471, 488, 533, 543, 553, 563, 591, 627, 665, 678, 699, 729, 772, 800, 829, 850, 863, 933, 941, 955, 975, 985, 997, 999, 1010, 1045, 1092, 1113, 1170, 1182, 1185, 1191, 1195, 1244, 1262, 1264, 1313, 1320, 1353, 1362, 1404, 1412, 1426, 1441, 1480, 1488, 1506, 1605, 1613, 1618, 1652, 3070, 3097, 3129, 3201, 3201, 3204, 3554, 3592
Zero-point energy: 499.0 kJ/mol
Entropy at 298.15 K (vibrations below 60 cm^-1 counted as 60): 510.8 J/(mol K)
Rotational constants (GHz): 0.448, 0.429, 0.272